Geometry (calculated, gas phase, Å, at the energy minimum)

47
C17H28OS
H -0.14 1.07 1.58
H -0.16 -0.08 4.16
C -0.46 -2.86 2.42
H -2.39 -0.81 2.22
C -0.70 -0.50 -0.68
H 0.61 -1.08 1.91
H -1.49 -2.32 0.10
C 2.20 3.33 -3.62
H 0.28 -0.80 -4.01
C -1.17 0.94 1.92
H -1.17 -1.77 -2.40
C 2.34 0.85 -3.75
H -1.28 1.64 2.76
H 0.27 -3.52 1.94
H 1.94 0.81 -4.77
H -0.30 -3.82 4.34
H 0.78 -2.46 4.13
H -0.44 2.12 -2.16
C -0.23 -2.82 3.92
C -0.55 -0.94 -2.10
S -2.34 0.30 -0.57
O 1.16 3.24 -2.66
H -3.13 1.52 1.26
H 0.25 -2.31 -0.09
H -1.82 2.39 0.48
C 1.16 0.80 -2.77
C 3.13 2.13 -3.56
H -1.88 0.17 4.41
C -0.40 -1.49 1.75
H 2.73 4.26 -3.40
H -1.45 -3.29 2.23
H -2.25 -2.29 4.43
C 0.36 2.09 -2.89
H 3.63 2.12 -2.58
H 1.77 3.41 -4.63
H 0.05 0.25 -0.44
C 0.27 -0.39 -3.00
H 2.97 -0.03 -3.62
H -1.08 -1.82 5.65
C -0.59 -1.71 0.25
C -1.24 -1.88 4.57
C -1.15 -0.50 3.95
H 3.91 2.23 -4.32
C -2.13 1.42 0.84
H 1.57 0.77 -1.75
H -0.09 2.15 -3.89
C -1.36 -0.49 2.43
SMILES: C(=C/[C@@H]1C[C@@H]2CCCC[C@H]2CCS1)/[C@H]1CCCOC1

47
C17H28OS
S 2.64 -0.25 0.36
H 0.45 2.91 -4.53
C 0.87 -0.83 -2.37
C -0.51 0.19 2.03
C 0.78 1.01 2.04
H -3.35 -2.53 2.25
C -0.63 1.12 -2.73
C -0.70 2.64 -2.72
H -2.80 -0.61 0.78
H -2.92 -0.37 3.34
C 0.40 -1.93 0.87
H -0.56 -0.26 -0.07
C 1.84 1.37 -2.97
C 1.24 -1.78 -1.50
H 0.75 -2.14 1.88
C 2.09 0.24 2.01
H -0.71 0.26 4.17
H -2.31 -1.66 4.36
H -1.44 0.69 -2.13
C -0.65 -0.81 0.87
C -2.16 -1.15 3.41
H 2.27 -2.58 0.14
H 2.90 0.89 2.34
C 0.49 3.21 -3.47
H 0.76 1.63 2.95
C 0.73 0.65 -2.20
H 0.78 1.70 1.20
O 1.71 2.78 -2.90
H 1.83 1.04 -4.02
H 0.83 0.93 -1.16
H 0.64 -1.18 -3.37
H -0.76 0.75 -3.75
H -0.01 -1.23 3.59
C -0.78 -0.49 3.38
H 2.09 -0.62 2.68
H -1.33 0.92 1.89
H -0.07 -2.85 0.52
H -1.65 -2.96 2.36
H 1.25 -2.80 -1.88
H 0.51 4.30 -3.42
H -1.63 2.99 -3.19
H -2.19 -2.10 0.08
C -2.34 -2.11 2.24
H 2.81 1.13 -2.54
C -2.06 -1.41 0.91
H -0.68 3.01 -1.70
C 1.62 -1.72 -0.04
SMILES: C(=C/[C@@H]1C[C@H]2CCCC[C@H]2CCS1)/[C@@H]1CCCOC1

47
C17H28OS
C 0.29 -0.96 0.65
H 3.01 -1.16 0.88
H 1.81 -2.89 3.09
C -1.71 1.94 0.29
O -1.21 5.61 -0.20
C 3.02 -2.03 1.54
H -0.82 6.67 -1.87
H -2.87 3.56 -0.40
C 0.63 -3.53 0.71
H 0.79 -4.32 1.47
C -1.82 3.26 -0.41
H 3.90 -1.92 2.19
H 0.01 4.06 0.40
C -1.21 -2.92 -1.01
C -1.34 3.26 -1.85
H -1.89 -3.41 -1.71
C -1.15 -0.48 0.54
C 1.75 -2.06 2.38
C 0.50 -2.22 1.51
H -1.42 4.40 1.39
C -0.70 5.65 -1.52
H 4.03 -3.25 0.07
H 1.67 -1.14 2.98
H 0.85 -0.13 1.10
H 0.71 -1.08 -0.35
H 1.97 -4.47 -0.68
H -1.39 -4.26 0.63
H -0.90 0.76 -1.25
H -0.46 -2.41 -1.62
H -2.47 4.97 -2.51
C 1.90 -3.52 -0.15
C -0.61 -3.95 -0.07
S -2.29 -1.70 -0.21
C -1.24 0.80 -0.22
H -1.54 -0.32 1.55
C 3.15 -3.30 0.70
H -1.00 4.71 -3.43
H 3.27 -4.15 1.37
H 0.38 5.41 -1.51
H -2.05 1.93 1.33
H -0.30 2.92 -1.88
H -0.37 -2.32 2.17
C -1.05 4.33 0.37
H -1.92 2.56 -2.45
H -0.34 -4.84 -0.66
C -1.43 4.67 -2.43
H 1.83 -2.75 -0.92
SMILES: C(=C\[C@@H]1C[C@@H]2CCCC[C@@H]2CCS1)/[C@@H]1CCCOC1